**Conformers, calculated (gas phase, atoms numbered as in the SMILES, hydrogens last, ±0.4 kJ/mol)**

C=C(/C=C/c1ccncc1)CC(C)=O:

conformer	shape	ΔE (kJ/mol)
1	C1-C2-C3-C4 -180°; C3-C4-C5-C6 -12°; C1-C2-C11-C12 -113°; C2-C11-C12-C13 52°	0.00
2	C1-C2-C3-C4 180°; C3-C4-C5-C6 176°; C1-C2-C11-C12 -107°; C2-C11-C12-C13 -169°	7.22
3	C1-C2-C3-C4 -179°; C3-C4-C5-C6 5°; C1-C2-C11-C12 -108°; C2-C11-C12-C13 -167°	7.25
4	C1-C2-C3-C4 -176°; C3-C4-C5-C6 -171°; C1-C2-C11-C12 -14°; C2-C11-C12-C13 -82°	8.30
5	C1-C2-C3-C4 180°; C3-C4-C5-C6 -178°; C1-C2-C11-C12 -82°; C2-C11-C12-C13 -68°	8.63

C=C(/C=C\c1ccncc1)NC(C)=O:

conformer	shape	ΔE (kJ/mol)
1	C1-C2-C3-C4 -157°; C3-C4-C5-C6 -138°; C1-C2-N11-C12 18°; C2-N11-C12-C13 173°	0.00
2	C1-C2-C3-C4 -53°; C3-C4-C5-C6 146°; C1-C2-N11-C12 -3°; C2-N11-C12-C13 177°	10.31
3	C1-C2-C3-C4 -46°; C3-C4-C5-C6 -46°; C1-C2-N11-C12 150°; C2-N11-C12-C13 179°	11.59
4	C1-C2-C3-C4 46°; C3-C4-C5-C6 -137°; C1-C2-N11-C12 -145°; C2-N11-C12-C13 177°	11.61

C=C(/C=C\c1ccncc1)OC:

conformer	shape	ΔE (kJ/mol)
1	C1-C2-C3-C4 170°; C3-C4-C5-C6 -48°; C1-C2-O11-C12 -1°	0.00
2	C1-C2-C3-C4 178°; C3-C4-C5-C6 -92°; C1-C2-O11-C12 0°	2.63
3	C1-C2-C3-C4 48°; C3-C4-C5-C6 -142°; C1-C2-O11-C12 1°	2.93
4	C1-C2-C3-C4 40°; C3-C4-C5-C6 47°; C1-C2-O11-C12 1°	2.94
5	C1-C2-C3-C4 -160°; C3-C4-C5-C6 -144°; C1-C2-O11-C12 -118°	12.20

C=C(/C=C/c1ccncc1)c1ccc(Cl)cc1:

conformer	shape	ΔE (kJ/mol)
1	C1-C2-C3-C4 170°; C3-C4-C5-C6 -10°; C1-C2-C11-C12 126°	0.00
2	C1-C2-C3-C4 37°; C3-C4-C5-C6 -170°; C1-C2-C11-C12 -147°	6.63
3	C1-C2-C3-C4 30°; C3-C4-C5-C6 166°; C1-C2-C11-C12 92°	18.78

C=C(/C=C\c1ccncc1)c1ccc(Cl)cc1:

conformer	shape	ΔE (kJ/mol)
1	C1-C2-C3-C4 156°; C3-C4-C5-C6 139°; C1-C2-C11-C12 -43°	0.00
2	C1-C2-C3-C4 55°; C3-C4-C5-C6 -145°; C1-C2-C11-C12 -152°	4.23
3	C1-C2-C3-C4 -53°; C3-C4-C5-C6 145°; C1-C2-C11-C12 149°	4.33

C=C(/C=C\c1ccncc1)c1ccccc1:

conformer	shape	ΔE (kJ/mol)
1	C1-C2-C3-C4 156°; C3-C4-C5-C6 -42°; C1-C2-C11-C12 136°	0.00
2	C1-C2-C3-C4 -56°; C3-C4-C5-C6 -38°; C1-C2-C11-C12 150°	3.89
3	C1-C2-C3-C4 68°; C3-C4-C5-C6 -146°; C1-C2-C11-C12 152°	9.36